Computed conformers (gas phase, atoms numbered as in the SMILES, hydrogens last, from a machine-learned potential, ±0.4 kJ/mol)

CC(=O)OC/C=C\c1cccc(OC(C)=O)c1:

conformer	shape	relative energy (kJ/mol)
1	C1-C2-O4-C5 -178°; C2-O4-C5-C6 73°; O4-C5-C6-C7 90°; C6-C7-C8-C9 145°; C11-C12-O13-C14 124°	0.0
2	C1-C2-O4-C5 178°; C2-O4-C5-C6 -75°; O4-C5-C6-C7 -92°; C6-C7-C8-C9 -145°; C11-C12-O13-C14 -91°	1.0
3	C1-C2-O4-C5 178°; C2-O4-C5-C6 176°; O4-C5-C6-C7 146°; C6-C7-C8-C9 35°; C11-C12-O13-C14 -66°	3.6
4	C1-C2-O4-C5 -180°; C2-O4-C5-C6 82°; O4-C5-C6-C7 135°; C6-C7-C8-C9 40°; C11-C12-O13-C14 -62°	3.9
5	C1-C2-O4-C5 -176°; C2-O4-C5-C6 88°; O4-C5-C6-C7 -139°; C6-C7-C8-C9 46°; C11-C12-O13-C14 120°	4.3

c1ccc(C[C@@H]2CN2c2ccccc2)cc1:

conformer	shape	relative energy (kJ/mol)
1	C3-C4-C5-C6 98°; C4-C5-C6-C7 150°; C7-N8-C9-C10 131°	0.0
2	C3-C4-C5-C6 96°; C4-C5-C6-C7 -89°; C7-N8-C9-C10 -55°	6.5
3	C3-C4-C5-C6 -91°; C4-C5-C6-C7 -90°; C7-N8-C9-C10 41°	11.5
4	C3-C4-C5-C6 -74°; C4-C5-C6-C7 4°; C7-N8-C9-C10 -145°	12.8
5	C3-C4-C5-C6 108°; C4-C5-C6-C7 7°; C7-N8-C9-C10 -146°	13.0

C=C(CO/C=C/C)Cc1ccccc1:

conformer	shape	relative energy (kJ/mol)
1	C1-C2-C3-O4 128°; C2-C3-O4-C5 177°; C3-O4-C5-C6 0°; C1-C2-C8-C9 120°; C2-C8-C9-C10 102°	0.0
2	C1-C2-C3-O4 -11°; C2-C3-O4-C5 -82°; C3-O4-C5-C6 4°; C1-C2-C8-C9 109°; C2-C8-C9-C10 -68°	2.7
3	C1-C2-C3-O4 124°; C2-C3-O4-C5 176°; C3-O4-C5-C6 0°; C1-C2-C8-C9 2°; C2-C8-C9-C10 -93°	3.5
4	C1-C2-C3-O4 -4°; C2-C3-O4-C5 179°; C3-O4-C5-C6 0°; C1-C2-C8-C9 -121°; C2-C8-C9-C10 -115°	3.6

CCC[C@@H](Br)[S@](C)=O:

conformer	shape	relative energy (kJ/mol)
1	C1-C2-C3-C4 179°; C2-C3-C4-Br5 68°; C3-C4-S6-C7 168°	0.0
2	C1-C2-C3-C4 179°; C2-C3-C4-Br5 -62°; C3-C4-S6-C7 164°	0.9
3	C1-C2-C3-C4 59°; C2-C3-C4-Br5 64°; C3-C4-S6-C7 168°	0.9
4	C1-C2-C3-C4 -179°; C2-C3-C4-Br5 160°; C3-C4-S6-C7 167°	6.2
5	C1-C2-C3-C4 180°; C2-C3-C4-Br5 72°; C3-C4-S6-C7 -67°	8.1

O=Cc1cccc(C(=O)CO)c1:

conformer	shape	relative energy (kJ/mol)
1	O1-C2-C3-C4 -180°; C6-C7-C8-O9 0°; C7-C8-C10-O11 180°; C8-C10-O11-H19 1°; hydrogen bond O11-H···O9 2.00 Å	0.0
2	O1-C2-C3-C4 1°; C6-C7-C8-O9 -179°; C7-C8-C10-O11 -179°; C8-C10-O11-H19 -1°; hydrogen bond O11-H···O9 1.99 Å	0.5
3	O1-C2-C3-C4 -1°; C6-C7-C8-O9 1°; C7-C8-C10-O11 -180°; C8-C10-O11-H19 0°; hydrogen bond O11-H···O9 2.00 Å	1.2
4	O1-C2-C3-C4 -180°; C6-C7-C8-O9 -180°; C7-C8-C10-O11 -180°; C8-C10-O11-H19 -1°; hydrogen bond O11-H···O9 1.99 Å	3.9

CP(C)[C@@]1(/N=N/c2ccccn2)CC[C@H](Cl)SC1:

conformer	shape	relative energy (kJ/mol)
1	C1-P2-C4-N5 -62°; P2-C4-N5-N6 97°; N5-N6-C7-C8 -37°; P2 on C4 equatorial; N5 on C4 axial; Cl16 on C15 equatorial	0.0
2	C1-P2-C4-N5 -31°; P2-C4-N5-N6 -99°; N5-N6-C7-C8 -8°; P2 on C4 axial; N5 on C4 equatorial; Cl16 on C15 axial	0.1
3	C1-P2-C4-N5 -177°; P2-C4-N5-N6 100°; N5-N6-C7-C8 -36°; P2 on C4 equatorial; N5 on C4 axial; Cl16 on C15 equatorial	11.2
4	C1-P2-C4-N5 69°; P2-C4-N5-N6 98°; N5-N6-C7-C8 26°; P2 on C4 equatorial; N5 on C4 axial; Cl16 on C15 equatorial	15.3